Conformers, computed (gas phase, atoms numbered as in the SMILES, hydrogens last, ±0.004 eV):

CS(=O)(=O)c1cc(Cl)nnc1/N=N\c1nnsn1:

{"conformer": "1", "shape": "C1-S2-C5-C6 115°; N10-C11-N12-N13 55°; N12-N13-C14-N15 43°", "delta_e_ev": 0.000}
{"conformer": "2", "shape": "C1-S2-C5-C6 126°; N10-C11-N12-N13 -51°; N12-N13-C14-N15 -50°", "delta_e_ev": 0.042}

C=CS[C@H](C=C)c1ccc(N)cc1:

{"conformer": "1", "shape": "C1-C2-S3-C4 -148°; C2-S3-C4-C5 -61°; S3-C4-C5-C6 114°; S3-C4-C7-C8 -114°; C9-C10-N11-H23 157°", "delta_e_ev": 0.000}
{"conformer": "2", "shape": "C1-C2-S3-C4 150°; C2-S3-C4-C5 -172°; S3-C4-C5-C6 -125°; S3-C4-C7-C8 48°; C9-C10-N11-H23 -157°", "delta_e_ev": 0.011}
{"conformer": "3", "shape": "C1-C2-S3-C4 149°; C2-S3-C4-C5 -173°; S3-C4-C5-C6 -128°; S3-C4-C7-C8 -130°; C9-C10-N11-H23 -157°", "delta_e_ev": 0.011}
{"conformer": "4", "shape": "C1-C2-S3-C4 147°; C2-S3-C4-C5 174°; S3-C4-C5-C6 110°; S3-C4-C7-C8 55°; C9-C10-N11-H23 27°", "delta_e_ev": 0.019}
{"conformer": "5", "shape": "C1-C2-S3-C4 157°; C2-S3-C4-C5 -59°; S3-C4-C5-C6 115°; S3-C4-C7-C8 60°; C9-C10-N11-H23 -156°", "delta_e_ev": 0.020}

N/C=C/C=C/C=C/c1ccc(N)cc1:

{"conformer": "1", "shape": "H15-N1-C2-C3 18°; C2-C3-C4-C5 179°; C4-C5-C6-C7 -180°; C6-C7-C8-C9 -178°; C10-C11-N12-H25 27°", "delta_e_ev": 0.000}
{"conformer": "2", "shape": "H15-N1-C2-C3 19°; C2-C3-C4-C5 179°; C4-C5-C6-C7 -27°; C6-C7-C8-C9 169°; C10-C11-N12-H25 -26°", "delta_e_ev": 0.143}
{"conformer": "3", "shape": "H15-N1-C2-C3 -23°; C2-C3-C4-C5 -26°; C4-C5-C6-C7 -180°; C6-C7-C8-C9 -2°; C10-C11-N12-H25 -27°", "delta_e_ev": 0.146}
{"conformer": "4", "shape": "H15-N1-C2-C3 147°; C2-C3-C4-C5 -30°; C4-C5-C6-C7 -28°; C6-C7-C8-C9 167°; C10-C11-N12-H25 27°", "delta_e_ev": 0.260}

N/C=C/C=C\C=C\c1ccc(N)cc1:

{"conformer": "1", "shape": "H15-N1-C2-C3 152°; C2-C3-C4-C5 -179°; C4-C5-C6-C7 -180°; C6-C7-C8-C9 4°; C10-C11-N12-H25 28°", "delta_e_ev": 0.000}
{"conformer": "2", "shape": "H15-N1-C2-C3 151°; C2-C3-C4-C5 180°; C4-C5-C6-C7 -180°; C6-C7-C8-C9 5°; C10-C11-N12-H25 -156°", "delta_e_ev": 0.001}
{"conformer": "3", "shape": "H15-N1-C2-C3 -147°; C2-C3-C4-C5 38°; C4-C5-C6-C7 -173°; C6-C7-C8-C9 -175°; C10-C11-N12-H25 -27°", "delta_e_ev": 0.126}
{"conformer": "4", "shape": "H15-N1-C2-C3 -152°; C2-C3-C4-C5 177°; C4-C5-C6-C7 -37°; C6-C7-C8-C9 167°; C10-C11-N12-H25 -27°", "delta_e_ev": 0.141}
{"conformer": "5", "shape": "H15-N1-C2-C3 151°; C2-C3-C4-C5 177°; C4-C5-C6-C7 -37°; C6-C7-C8-C9 166°; C10-C11-N12-H25 156°", "delta_e_ev": 0.144}

N#CCSSCCO:

{"conformer": "1", "shape": "C2-C3-S4-S5 -62°; C3-S4-S5-C6 111°; S4-S5-C6-C7 -69°; S5-C6-C7-O8 -66°; C6-C7-O8-H15 116°; hydrogen bond O8-H···N1 2.11 Å", "delta_e_ev": 0.000}
{"conformer": "2", "shape": "C2-C3-S4-S5 -62°; C3-S4-S5-C6 91°; S4-S5-C6-C7 -144°; S5-C6-C7-O8 61°; C6-C7-O8-H15 52°; hydrogen bond O8-H···N1 2.21 Å", "delta_e_ev": 0.043}
{"conformer": "3", "shape": "C2-C3-S4-S5 68°; C3-S4-S5-C6 -90°; S4-S5-C6-C7 -69°; S5-C6-C7-O8 -179°; C6-C7-O8-H15 -68°", "delta_e_ev": 0.058}
{"conformer": "4", "shape": "C2-C3-S4-S5 -63°; C3-S4-S5-C6 -87°; S4-S5-C6-C7 -69°; S5-C6-C7-O8 -61°; C6-C7-O8-H15 58°", "delta_e_ev": 0.074}
{"conformer": "5", "shape": "C2-C3-S4-S5 68°; C3-S4-S5-C6 -90°; S4-S5-C6-C7 -67°; S5-C6-C7-O8 -66°; C6-C7-O8-H15 170°", "delta_e_ev": 0.079}

NC(=O)N(O)[C@H]1CCCOCC1:

{"conformer": "1", "shape": "H13-N1-C2-O3 12°; N1-C2-N4-O5 22°; C2-N4-O5-H15 -122°; C2-N4-C6-C7 163°", "delta_e_ev": 0.000}
{"conformer": "2", "shape": "H13-N1-C2-O3 11°; N1-C2-N4-O5 23°; C2-N4-O5-H15 -122°; C2-N4-C6-C7 165°", "delta_e_ev": 0.025}
{"conformer": "3", "shape": "H13-N1-C2-O3 161°; N1-C2-N4-O5 23°; C2-N4-O5-H15 -122°; C2-N4-C6-C7 -57°", "delta_e_ev": 0.062}
{"conformer": "4", "shape": "H13-N1-C2-O3 -16°; N1-C2-N4-O5 171°; C2-N4-O5-H15 4°; C2-N4-C6-C7 64°; hydrogen bond O5-H···O3 1.86 Å", "delta_e_ev": 0.076}
{"conformer": "5", "shape": "H13-N1-C2-O3 151°; N1-C2-N4-O5 -172°; C2-N4-O5-H15 -3°; C2-N4-C6-C7 172°; hydrogen bond O5-H···O3 1.86 Å", "delta_e_ev": 0.134}